**Conformers (calculated, isolated molecules, atoms numbered as in the SMILES, hydrogens last, machine-learned potential, ±0.4 kJ/mol)**

**CN[C@@H]1C[C@H]([C@@H](O)[C@@H]2CCCC[C@H]2N(C)C)SCO1**

| conformer | shape | relative energy (kJ/mol) |
| --- | --- | --- |
| 1 | C1-N2-C3-C4 -179°; C4-C5-C6-O7 60°; C5-C6-O7-H29 -161°; C5-C6-C8-C9 -46°; C12-C13-N14-C15 -67°; N2 on C3 equatorial; C6 on C5 equatorial; C6 on C8 equatorial; N14 on C13 equatorial | 0.0 |
| 2 | C1-N2-C3-C4 -179°; C4-C5-C6-O7 59°; C5-C6-O7-H29 72°; C5-C6-C8-C9 83°; C12-C13-N14-C15 -81°; N2 on C3 equatorial; C6 on C5 equatorial; C6 on C8 equatorial; N14 on C13 equatorial; hydrogen bond O7-H···N14 1.98 Å | 3.6 |
| 3 | C1-N2-C3-C4 -179°; C4-C5-C6-O7 -56°; C5-C6-O7-H29 -45°; C5-C6-C8-C9 -157°; C12-C13-N14-C15 -75°; N2 on C3 equatorial; C6 on C5 equatorial; C6 on C8 equatorial; N14 on C13 equatorial | 14.5 |
| 4 | C1-N2-C3-C4 -178°; C4-C5-C6-O7 163°; C5-C6-O7-H29 56°; C5-C6-C8-C9 -96°; C12-C13-N14-C15 -79°; N2 on C3 equatorial; C6 on C5 equatorial; C6 on C8 equatorial; N14 on C13 equatorial | 17.4 |
| 5 | C1-N2-C3-C4 -179°; C4-C5-C6-O7 62°; C5-C6-O7-H29 -159°; C5-C6-C8-C9 -55°; C12-C13-N14-C15 79°; N2 on C3 equatorial; C6 on C5 equatorial; C6 on C8 equatorial; N14 on C13 equatorial | 18.9 |

**Cc1ccc([C@@H](C)N)cc1**

| conformer | shape | relative energy (kJ/mol) |
| --- | --- | --- |
| 1 | C4-C5-C6-C7 -78°; C5-C6-N8-H20 62° | 0.0 |
| 2 | C4-C5-C6-C7 113°; C5-C6-N8-H20 -67° | 3.0 |
| 3 | C4-C5-C6-C7 -177°; C5-C6-N8-H20 -178° | 6.5 |

**C(#C[C@@]12CCCC[C@@H]1C[C@@H]1CCCN[C@H]1CCC2)[C@@H]1CCNC1**

| conformer | shape | relative energy (kJ/mol) |
| --- | --- | --- |
| 1 | C2 on C3 axial; C18 on C3 equatorial; C9 on C8 axial; C9 on C10 equatorial; C16 on C15 equatorial | 0.0 |
| 2 | differs in other angles | 1.8 |
| 3 | differs in other angles | 15.4 |

**FC(F)CCCCc1ccccc1**

| conformer | shape | relative energy (kJ/mol) |
| --- | --- | --- |
| 1 | F1-C2-C4-C5 180°; C2-C4-C5-C6 -180°; C4-C5-C6-C7 179°; C5-C6-C7-C8 64°; C6-C7-C8-C9 72° | 0.0 |
| 2 | F1-C2-C4-C5 178°; C2-C4-C5-C6 175°; C4-C5-C6-C7 62°; C5-C6-C7-C8 58°; C6-C7-C8-C9 65° | 1.1 |
| 3 | F1-C2-C4-C5 178°; C2-C4-C5-C6 -175°; C4-C5-C6-C7 -65°; C5-C6-C7-C8 -62°; C6-C7-C8-C9 105° | 2.1 |
| 4 | F1-C2-C4-C5 59°; C2-C4-C5-C6 64°; C4-C5-C6-C7 176°; C5-C6-C7-C8 -64°; C6-C7-C8-C9 105° | 2.7 |
| 5 | F1-C2-C4-C5 60°; C2-C4-C5-C6 67°; C4-C5-C6-C7 176°; C5-C6-C7-C8 -179°; C6-C7-C8-C9 88° | 3.1 |

**CSC[C@@H](Cl)c1ccccc1**

| conformer | shape | relative energy (kJ/mol) |
| --- | --- | --- |
| 1 | C1-S2-C3-C4 87°; S2-C3-C4-Cl5 172°; C3-C4-C6-C7 108° | 0.0 |
| 2 | C1-S2-C3-C4 -72°; S2-C3-C4-Cl5 175°; C3-C4-C6-C7 115° | 5.4 |
| 3 | C1-S2-C3-C4 -93°; S2-C3-C4-Cl5 -68°; C3-C4-C6-C7 86° | 8.1 |
| 4 | C1-S2-C3-C4 -169°; S2-C3-C4-Cl5 177°; C3-C4-C6-C7 -64° | 8.3 |
| 5 | C1-S2-C3-C4 -93°; S2-C3-C4-Cl5 67°; C3-C4-C6-C7 111° | 8.6 |

**NC(=O)CC(=O)OCCc1ccccc1**

| conformer | shape | relative energy (kJ/mol) |
| --- | --- | --- |
| 1 | H16-N1-C2-O3 -12°; N1-C2-C4-C5 -49°; C2-C4-C5-O6 57°; C4-C5-O7-C8 170°; C5-O7-C8-C9 -103°; hydrogen bond N1-H···O6 2.08 Å | 0.0 |
| 2 | H16-N1-C2-O3 -169°; N1-C2-C4-C5 -35°; C2-C4-C5-O6 37°; C4-C5-O7-C8 -178°; C5-O7-C8-C9 -83°; hydrogen bond N1-H···O6 2.01 Å | 5.2 |
| 3 | H16-N1-C2-O3 -3°; N1-C2-C4-C5 41°; C2-C4-C5-O6 102°; C4-C5-O7-C8 173°; C5-O7-C8-C9 -167° | 5.4 |
| 4 | H16-N1-C2-O3 3°; N1-C2-C4-C5 -43°; C2-C4-C5-O6 -102°; C4-C5-O7-C8 -173°; C5-O7-C8-C9 169° | 5.4 |
| 5 | H16-N1-C2-O3 -5°; N1-C2-C4-C5 -23°; C2-C4-C5-O6 23°; C4-C5-O7-C8 -178°; C5-O7-C8-C9 -175°; hydrogen bond N1-H···O6 1.97 Å | 6.9 |